## Calculated geometry (isolated molecules, Å, at the energy minimum)

27
C12H11NO2S
N 5.7478 0.5260 -2.7249
H -1.0392 -1.3199 -0.3018
C -2.0238 -1.0616 2.1146
H -3.5271 -2.6777 3.9505
H -1.8989 -2.4598 4.6205
S -2.7225 -0.4472 3.6178
C -1.7653 0.0147 1.1301
H -3.3070 -1.7723 5.4701
C 4.6216 0.5525 -2.4567
H 1.1425 1.5218 0.3802
C -2.8767 -2.0044 4.4999
C -0.9521 0.7234 -1.1270
H 0.1995 -0.1867 -3.4268
C 0.9337 0.1686 -2.7158
C -1.2594 -0.2851 -0.0664
H 3.5571 1.4546 -0.1881
C 3.2261 0.5885 -2.1256
C 2.8171 1.0974 -0.8890
C 0.5189 0.6732 -1.4877
H 2.6092 -0.2695 -3.9931
C 1.4690 1.1338 -0.5748
H -1.5294 0.4595 -2.0214
H -2.0034 1.0333 1.4033
H -1.0966 2.6490 -1.3231
C 2.2841 0.1205 -3.0400
O -1.7919 -2.2354 1.9297
O -1.3333 2.0024 -0.6548
SMILES: CSC(=O)/C=C/[C@@H](O)c1ccc(C#N)cc1